Effects of one substituent (computed, gas phase, 298.15 K, ±0.5 kcal/mol)

Bond dissociation enthalpy

substituent,molecule,product,bond dissociation enthalpy (kcal/mol)
2-thienyl,OCC(O)Cc1cccs1,OCC(O)[CH]c1cccs1 + [H],87.3
isopropenyl,C=C(C)CC(O)CO,C=C(C)[CH]C(O)CO + [H],88.8
4-methoxyphenyl,COc1ccc(CC(O)CO)cc1,COc1ccc([CH]C(O)CO)cc1 + [H],90.4
carboxy,O=C(O)CC(O)CO,O=C(O)[CH]C(O)CO + [H],96.3
dihydroxyboryl,OCC(O)CB(O)O,OCC(O)[CH]B(O)O + [H],97.0
chloromethyl,OCC(O)CCCl,OCC(O)[CH]CCl + [H],98.7
silyl,OCC(O)C[SiH3],OCC(O)[CH][SiH3] + [H],98.7
isopropyl,CC(C)CC(O)CO,CC(C)[CH]C(O)CO + [H],100.1
carboxymethyl,O=C(O)CCC(O)CO,O=C(O)C[CH]C(O)CO + [H],100.2
methoxymethyl,COCCC(O)CO,COC[CH]C(O)CO + [H],100.3
H,CC(O)CO,[CH2]C(O)CO + [H],102.1
trifluoromethyl,OCC(O)CC(F)(F)F,OCC(O)[CH]C(F)(F)F + [H],102.9

Deprotonation enthalpy

substituent,molecule,product,deprotonation enthalpy (kcal/mol)
formyl,NC(C=O)C(=O)NCC(F)(F)F,[NH-]C(C=O)C(=O)NCC(F)(F)F,363.4
hydroxymethyl,NC(CO)C(=O)NCC(F)(F)F,[NH-]C(CO)C(=O)NCC(F)(F)F,364.0
acetamido,CC(=O)NC(N)C(=O)NCC(F)(F)F,CC(=O)NC([NH-])C(=O)NCC(F)(F)F,365.1
4-fluorophenyl,NC(C(=O)NCC(F)(F)F)c1ccc(F)cc1,[NH-]C(C(=O)NCC(F)(F)F)c1ccc(F)cc1,365.5
methoxycarbonyl,COC(=O)C(N)C(=O)NCC(F)(F)F,COC(=O)C([NH-])C(=O)NCC(F)(F)F,365.7
methoxy,COC(N)C(=O)NCC(F)(F)F,COC([NH-])C(=O)NCC(F)(F)F,366.3
hydroxy,NC(O)C(=O)NCC(F)(F)F,[NH-]C(O)C(=O)NCC(F)(F)F,367.3
phenyl,NC(C(=O)NCC(F)(F)F)c1ccccc1,[NH-]C(C(=O)NCC(F)(F)F)c1ccccc1,368.1
aminomethyl,NCC(N)C(=O)NCC(F)(F)F,[NH-]C(CN)C(=O)NCC(F)(F)F,369.9
amino,NC(N)C(=O)NCC(F)(F)F,[NH-]C(N)C(=O)NCC(F)(F)F,370.5
dimethylamino,CN(C)C(N)C(=O)NCC(F)(F)F,CN(C)C([NH-])C(=O)NCC(F)(F)F,371.2